## Calculated effects of one substituent (gas phase, 298.15 K, ±3 kJ/mol)

### Bond dissociation enthalpy

| substituent | molecule | product | bond dissociation enthalpy (kJ/mol) |
| --- | --- | --- | --- |
| H | CC(=O)OC(C)CCCO | C[CH]OC(C)=O + [CH2]CCO | 373.3 |
| trifluoromethoxy | CC(CCCO)OC(=O)COC(F)(F)F | C[CH]OC(=O)COC(F)(F)F + [CH2]CCO | 379.0 |
| bromo | CC(CCCO)OC(=O)CBr | C[CH]OC(=O)CBr + [CH2]CCO | 379.5 |
| chloro | CC(CCCO)OC(=O)CCl | C[CH]OC(=O)CCl + [CH2]CCO | 380.0 |
| methoxymethyl | COCCC(=O)OC(C)CCCO | C[CH]OC(=O)CCOC + [CH2]CCO | 380.3 |
| 2-thienyl | CC(CCCO)OC(=O)Cc1cccs1 | C[CH]OC(=O)Cc1cccs1 + [CH2]CCO | 380.7 |

| substituent | molecule | product | bond dissociation enthalpy (kJ/mol) |
| --- | --- | --- | --- |
| tert-butyl | CCC(C)(C)CC(C)(C)C | [CH2]C(C)(CC)CC(C)(C)C + [H] | 421.7 |
| isopropyl | CCC(C)(C)CC(C)C | [CH2]C(C)(CC)CC(C)C + [H] | 422.1 |
| hydroxy | CCC(C)(C)CO | [CH2]C(C)(CC)CO + [H] | 424.9 |
| amino | CCC(C)(C)CN | [CH2]C(C)(CC)CN + [H] | 425.3 |
| carbamoyl | CCC(C)(C)CC(N)=O | [CH2]C(C)(CC)CC(N)=O + [H] | 425.8 |
| hydroxymethyl | CCC(C)(C)CCO | [CH2]C(C)(CC)CCO + [H] | 425.8 |
| phenyl | CCC(C)(C)Cc1ccccc1 | [CH2]C(C)(CC)Cc1ccccc1 + [H] | 426.1 |
| benzyl | CCC(C)(C)CCc1ccccc1 | [CH2]C(C)(CC)CCc1ccccc1 + [H] | 426.4 |
| methyl | CCC(C)(C)CC | [CH2]C(C)(CC)CC + [H] | 426.5 |
| methylthio | CCC(C)(C)CSC | [CH2]C(C)(CC)CSC + [H] | 426.5 |
| cyclopropyl | CCC(C)(C)CC1CC1 | [CH2]C(C)(CC)CC1CC1 + [H] | 426.5 |
| bromo | CCC(C)(C)CBr | [CH2]C(C)(CC)CBr + [H] | 426.6 |
| aminomethyl | CCC(C)(C)CCN | [CH2]C(C)(CC)CCN + [H] | 426.6 |
| ethyl | CCCC(C)(C)CC | [CH2]C(C)(CC)CCC + [H] | 426.7 |
| methoxy | CCC(C)(C)COC | [CH2]C(C)(CC)COC + [H] | 426.7 |
| dimethylamino | CCC(C)(C)CN(C)C | [CH2]C(C)(CC)CN(C)C + [H] | 426.9 |
| vinyl | C=CCC(C)(C)CC | [CH2]C(C)(CC)CC=C + [H] | 426.9 |
| acetyl | CCC(C)(C)CC(C)=O | [CH2]C(C)(CC)CC(C)=O + [H] | 426.9 |
| formyl | CCC(C)(C)CC=O | [CH2]C(C)(CC)CC=O + [H] | 427.1 |
| chloro | CCC(C)(C)CCl | [CH2]C(C)(CC)CCl + [H] | 427.1 |
| fluoro | CCC(C)(C)CF | [CH2]C(C)(CC)CF + [H] | 427.2 |
| mercapto | CCC(C)(C)CS | [CH2]C(C)(CC)CS + [H] | 427.5 |
| methoxycarbonyl | CCC(C)(C)CC(=O)OC | [CH2]C(C)(CC)CC(=O)OC + [H] | 427.5 |
| acetoxy | CCC(C)(C)COC(C)=O | [CH2]C(C)(CC)COC(C)=O + [H] | 427.6 |
| carboxy | CCC(C)(C)CC(=O)O | [CH2]C(C)(CC)CC(=O)O + [H] | 427.6 |
| acetamido | CCC(C)(C)CNC(C)=O | [CH2]C(C)(CC)CNC(C)=O + [H] | 427.8 |
| cyano | CCC(C)(C)CC#N | [CH2]C(C)(CC)CC#N + [H] | 427.8 |
| methylsulfonyl | CCC(C)(C)CS(C)(=O)=O | [CH2]C(C)(CC)CS(C)(=O)=O + [H] | 428.7 |
| trifluoromethyl | CCC(C)(C)CC(F)(F)F | [CH2]C(C)(CC)CC(F)(F)F + [H] | 428.8 |
| H | CCC(C)(C)C | [CH2]C(C)(C)CC + [H] | 428.9 |
| ethynyl | C#CCC(C)(C)CC | C#CCC([CH2])(C)CC + [H] | 429.4 |
| nitro | CCC(C)(C)C[N+](=O)[O-] | [CH2]C(C)(CC)C[N+](=O)[O-] + [H] | 429.6 |

### Esterification with methanol with CO

| substituent | molecule | product | reaction enthalpy (kJ/mol) |
| --- | --- | --- | --- |
| propargyl | C#CCN(C(=O)O)C(=O)O | C#CCN(C(=O)O)C(=O)OC + O | -22.4 |
| H | O=C(O)NC(=O)O | COC(=O)NC(=O)O + O | -21.9 |
| tert-butyl | CC(C)(C)N(C(=O)O)C(=O)O | COC(=O)N(C(=O)O)C(C)(C)C + O | -21.5 |
| ethyl | CCN(C(=O)O)C(=O)O | CCN(C(=O)O)C(=O)OC + O | -20.9 |
| dimethylamino | CN(C)N(C(=O)O)C(=O)O | COC(=O)N(C(=O)O)N(C)C + O | 1.0 |
| 2-furyl | O=C(O)N(C(=O)O)c1ccco1 | COC(=O)N(C(=O)O)c1ccco1 + O | 2.9 |